## Electron affinities of radicals, computed (isolated molecules, 298.15 K, ±1.9 kJ/mol)

radical	anion	electron affinity (kJ/mol)
Cc1cnnnc1[O]	Cc1cnnnc1[O-]	355.7